# Enthalpies of homolysis (computed, isolated molecules, 298.15 K, some bonds left out, machine-learned potential, ±0.5 kcal/mol)

## COCC(=O)N=Cc1ccc(N)cc1

bond: radicals formed | enthalpy of homolysis (kcal/mol)
C-O: [CH3] (methyl radical) + Nc1ccc(C=NC(=O)C[O])cc1 | 84.6
C-O: C[O] (methoxy radical) + [CH2]C(=O)N=Cc1ccc(N)cc1 | 78.3
C-C: [CH2]OC + Nc1ccc(C=N[C]=O)cc1 | 62.1
C-N: COC[C]=O + [N]=Cc1ccc(N)cc1 | 79.0
C-C: [CH]=NC(=O)COC + Nc1cc[c]cc1 | 111.5
C-N: COCC(=O)N=Cc1cc[c]cc1 + [NH2] (amino radical) | 106.2
C-H: [CH2]OCC(=O)N=Cc1ccc(N)cc1 + [H] (hydrogen atom) | 97.2
C-H: CO[CH]C(=O)N=Cc1ccc(N)cc1 + [H] (hydrogen atom) | 85.0
C-H: COCC(=O)N=[C]c1ccc(N)cc1 + [H] (hydrogen atom) | 99.7
C-H: COCC(=O)N=Cc1[c]cc(N)cc1 + [H] (hydrogen atom) | 113.3
C-H: COCC(=O)N=Cc1c[c]c(N)cc1 + [H] (hydrogen atom) | 113.8
N-H: COCC(=O)N=Cc1ccc([NH])cc1 + [H] (hydrogen atom) | 91.7

## COCCC(=O)N=CB(O)O

C-O: [CH3] (methyl radical) + [O]CCC(=O)N=CB(O)O | 86.5
C-O: C[O] (methoxy radical) + [CH2]CC(=O)N=CB(O)O | 88.2
C-C: [CH2]OC + [CH2]C(=O)N=CB(O)O | 83.2
C-C: [CH2]COC + O=[C]N=CB(O)O | 68.2
C-N: COCC[C]=O + [N]=CB(O)O | 74.7
C-B: [CH]=NC(=O)CCOC + O[B]O | 105.5
C-H: [CH2]OCCC(=O)N=CB(O)O + [H] (hydrogen atom) | 97.8
C-H: CO[CH]CC(=O)N=CB(O)O + [H] (hydrogen atom) | 96.7
C-H: COC[CH]C(=O)N=CB(O)O + [H] (hydrogen atom) | 94.9
C-H: COCCC(=O)N=[C]B(O)O + [H] (hydrogen atom) | 94.6
O-H: COCCC(=O)N=CB([O])O + [H] (hydrogen atom) | 117.7

## COCCC(=O)N=CCC#N

C-O: [CH3] (methyl radical) + N#CCC=NC(=O)CC[O] | 86.3
C-O: C[O] (methoxy radical) + [CH2]CC(=O)N=CCC#N | 87.5
C-C: [CH2]OC + [CH2]C(=O)N=CCC#N | 83.5
C-C: [CH2]COC + N#CCC=N[C]=O | 75.3
C-N: COCC[C]=O + [N]=CCC#N | 79.6
C-C: [CH]=NC(=O)CCOC + [CH2]C#N | 84.5
C-C: [CH2]C=NC(=O)CCOC + [C]#N | 107.9
C-H: [CH2]OCCC(=O)N=CCC#N + [H] (hydrogen atom) | 97.5
C-H: CO[CH]CC(=O)N=CCC#N + [H] (hydrogen atom) | 95.5
C-H: COC[CH]C(=O)N=CCC#N + [H] (hydrogen atom) | 96.1
C-H: COCCC(=O)N=[C]CC#N + [H] (hydrogen atom) | 101.0
C-H: COCCC(=O)N=C[CH]C#N + [H] (hydrogen atom) | 86.3

## COCCC(=O)N=CNC(C)=O

C-O: [CH3] (methyl radical) + CC(=O)NC=NC(=O)CC[O] | 84.4
C-O: C[O] (methoxy radical) + [CH2]CC(=O)N=CNC(C)=O | 86.6
C-C: [CH2]OC + [CH2]C(=O)N=CNC(C)=O | 81.3
C-C: [CH2]COC + CC(=O)NC=N[C]=O | 82.1
C-N: COCC[C]=O + CC(=O)NC=[N] | 85.5
C-N: [CH]=NC(=O)CCOC + CC([NH])=O | 108.5
C-N: COCCC(=O)N=C[NH] + C[C]=O (acetyl radical) | 95.1
C-C: COCCC(=O)N=CN[C]=O + [CH3] (methyl radical) | 90.3
C-H: [CH2]OCCC(=O)N=CNC(C)=O + [H] (hydrogen atom) | 97.0
C-H: CO[CH]CC(=O)N=CNC(C)=O + [H] (hydrogen atom) | 95.5
C-H: COC[CH]C(=O)N=CNC(C)=O + [H] (hydrogen atom) | 94.8
C-H: COCCC(=O)N=[C]NC(C)=O + [H] (hydrogen atom) | 104.1
N-H: COCCC(=O)N=C[N]C(C)=O + [H] (hydrogen atom) | 110.3
C-H: [CH2]C(=O)NC=NC(=O)CCOC + [H] (hydrogen atom) | 98.3